Calculated bonds broken and formed (gas phase, 298.15 K, bond dissociation enthalpies in kcal/mol, ±0.5 kcal/mol):

NCC1CCCC1Cl + chloromethane (CCl) → methane (C) + NCC1CCC(Cl)C1Cl
Broken: H-C in NCC1CCCC1Cl 95.7, C-Cl in chloromethane (CCl) 83.6
Formed: H-C in methane (C) 104.7, C-Cl in NCC1CCC(Cl)C1Cl 80.7
ΔH = 179.3 - 185.4 = -6.1 kcal/mol